## Reaction enthalpies from bond strengths, calculated (isolated molecules, 298.15 K, bond dissociation enthalpies in kJ/mol, ±2 kJ/mol)

CC(C)CNC(=O)C(N)CO + BrBr → CC(Br)CNC(=O)C(N)CO + CBr; broken C-C in CC(C)CNC(=O)C(N)CO 374.7, Br-Br in BrBr 192.5; formed C-Br in CC(Br)CNC(=O)C(N)CO 298.9, C-Br in CBr 293.5; ΔH 567.2 - 592.4 = -25.2 kJ/mol